# Reaction thermochemistry, calculated (gas phase, 298.15 K, from a machine-learned potential, ±3 kJ/mol)

reaction: type; ΔH (kJ/mol)
CC(=O)OC1CCCCC1C(=O)O + ClCl -> CC(=O)OC1C(Cl)CCCC1C(=O)O + Cl: chlorination of a saturated carbon; -122
CC(=O)OC1CCCCC1C(=O)O + CN -> CNC(=O)C1CCCCC1OC(C)=O + O: condensation of the acid with methylamine; -31
CC(=O)OC1CCCCC1C(=O)O + O -> CC(=O)O + O=C(O)C1CCCCC1O: hydrolysis of the C(=O)-O bond; 8
CC(=O)OC1CCCCC1C(=O)O + CO -> COC(=O)C1CCCCC1OC(C)=O + O: esterification with methanol; -21
CCN1CC(CB(O)O)C(S)(C(=O)OC)S1 + C -> CC + COC(=O)C1(S)SN(C)CC1CB(O)O: exchange of groups with methane; 18
CCN1CC(CB(O)O)C(S)(C(=O)OC)S1 + ClCl -> CCN1SC(S)(C(=O)OC)C(CB(O)O)C1Cl + Cl: chlorination of a saturated carbon; -123
CCN1CC(CB(O)O)C(S)(C(=O)OC)S1 + ClCl -> COC(=O)C1(S)SN(CCCl)CC1CB(O)O + Cl: chlorination of a saturated carbon; -105
CCN1CC(CB(O)O)C(S)(C(=O)OC)S1 + O -> CCN1CC(CB(O)O)C(S)(C(=O)O)S1 + CO: hydrolysis of the C(=O)-O bond; 33
CCC1CC(C2CC2)CO1 + [H][H] -> CCC1CC(C(C)C)CO1: opening of the three-membered ring with hydrogen; -158
CCC1CC(C2CC2)CO1 + C -> CC + CC1CC(C2CC2)CO1: exchange of groups with methane; 12
CCC1CC(C2CC2)CO1 + ClCl -> CCC1CC(Cl)(C2CC2)CO1 + Cl: chlorination of a saturated carbon; -134
CCC1CC(C2CC2)CO1 + ClCl -> CCC1OCC(C2CC2)C1Cl + Cl: chlorination of a saturated carbon; -129
CCOC1CC1SC + [H][H] -> CCOCCCSC: opening of the three-membered ring with hydrogen; -144
CCOC1CC1SC + OO -> CCOC1CC1S(C)=O + O: oxidation of the sulfur atom with hydrogen peroxide; -220
CCOC1CC1SC + ClCl -> CCOC1C(Cl)C1SC + Cl: chlorination of a saturated carbon; -110
CCOC1CC1SC + ClCl -> CCOC1CC1SCCl + Cl: chlorination of a saturated carbon; -117
C=CCN=CCO + Br -> CC(Br)CN=CCO: addition of hydrogen bromide to the C=C bond; -86
C=CCN=CCO + O -> CC(O)CN=CCO: addition of water to the C=C bond; -61
C=CCN=CCO + ClCl -> C=CCN=CC(O)Cl + Cl: chlorination of a saturated carbon; -136
C=CCN=CCO + O -> OCC=NCCCO: addition of water to the C=C bond; -41
O=CCC(=O)c1cccc(F)c1 + CO -> COC(O)(CC=O)c1cccc(F)c1: addition of methanol to the carbonyl group; -46
O=CCC(=O)c1cccc(F)c1 + C -> Cc1cccc(F)c1 + O=CCC=O: exchange of groups with methane; 44
O=CCC(=O)c1cccc(F)c1 + O[N+](=O)[O-] -> O=CCC(=O)c1cc(F)ccc1[N+](=O)[O-] + O: nitration of the aromatic ring with nitric acid; -100
O=CCC(=O)c1cccc(F)c1 + O -> O=C(CC(O)O)c1cccc(F)c1: hydration of the carbonyl group; -41
COc1cc(C#N)nc(C(=O)O)n1 + CO -> COC(=O)c1nc(C#N)cc(OC)n1 + O: esterification with methanol; -14
COc1cc(C#N)nc(C(=O)O)n1 + O[N+](=O)[O-] -> COc1nc(C(=O)O)nc(C#N)c1[N+](=O)[O-] + O: nitration of the aromatic ring with nitric acid; -64
COc1cc(C#N)nc(C(=O)O)n1 + CN -> CNC(=O)c1nc(C#N)cc(OC)n1 + O: condensation of the acid with methylamine; -46
COc1cc(C#N)nc(C(=O)O)n1 + O -> COc1cc(C(N)=O)nc(C(=O)O)n1: addition of water to the C≡N bond; -107
NCCCCOP(=O)(O)O + C -> CCCN + CCOP(=O)(O)O: exchange of groups with methane; 39
NCCCCOP(=O)(O)O + ClCl -> NC(Cl)CCCOP(=O)(O)O + Cl: chlorination of a saturated carbon; -142
NCCCCOP(=O)(O)O + C -> CCCCOP(=O)(O)O + CN: exchange of groups with methane; 47
NCCCCOP(=O)(O)O + O -> NCCCCO + O=P(O)(O)O: hydrolysis of the phosphate; 31